**Calculated conformers (isolated molecules, atoms numbered as in the SMILES, hydrogens last, ±0.004 eV)**

NC[C@@H]1[C@@H]2OCOC[C@H]2[C@H]1S(=O)(=O)c1ccccc1:

conformer: shape | energy above the lowest (eV)
1: H20-N1-C2-C3 -72°; N1-C2-C3-C4 48°; C9-C10-S11-O12 171°; C10-S11-C14-C15 99°; C3 on C4 equatorial; C10 on C9 equatorial | 0.000
2: H20-N1-C2-C3 58°; N1-C2-C3-C4 -70°; C9-C10-S11-O12 58°; C10-S11-C14-C15 84°; C3 on C4 equatorial; C10 on C9 equatorial | 0.004
3: H20-N1-C2-C3 57°; N1-C2-C3-C4 -70°; C9-C10-S11-O12 37°; C10-S11-C14-C15 -82°; C3 on C4 equatorial; C10 on C9 equatorial | 0.005
4: H20-N1-C2-C3 -57°; N1-C2-C3-C4 178°; C9-C10-S11-O12 41°; C10-S11-C14-C15 99°; C3 on C4 equatorial; C10 on C9 equatorial | 0.100

NC[C@@H]1[C@@H]2SCC[C@H]2CSc2nc(CO)nnc2[C@H]1C(F)F:

1: H23-N1-C2-C3 60°; N1-C2-C3-C4 -139°; N12-C13-C14-O15 180°; C13-C14-O15-H38 -2°; C18-C19-C20-F21 -54°; hydrogen bond O15-H···N16 2.03 Å | 0.000
2: H23-N1-C2-C3 83°; N1-C2-C3-C4 69°; N12-C13-C14-O15 -177°; C13-C14-O15-H38 -6°; C18-C19-C20-F21 -156°; hydrogen bond O15-H···N16 2.04 Å | 0.005
3: H23-N1-C2-C3 153°; N1-C2-C3-C4 81°; N12-C13-C14-O15 -180°; C13-C14-O15-H38 -3°; C18-C19-C20-F21 77°; hydrogen bond O15-H···N16 2.03 Å | 0.032
4: H23-N1-C2-C3 65°; N1-C2-C3-C4 85°; N12-C13-C14-O15 9°; C13-C14-O15-H38 -11°; C18-C19-C20-F21 -55°; hydrogen bond O15-H···N12 2.06 Å | 0.041

NC[C@@H]1[C@H]2SCC[C@@H]2CSc2nc(CO)nnc2[C@H]1C(F)F:

1: H23-N1-C2-C3 87°; N1-C2-C3-C4 54°; N12-C13-C14-O15 175°; C13-C14-O15-H38 4°; C18-C19-C20-F21 -162°; hydrogen bond O15-H···N16 2.04 Å | 0.000
2: H23-N1-C2-C3 98°; N1-C2-C3-C4 59°; N12-C13-C14-O15 176°; C13-C14-O15-H38 4°; C18-C19-C20-F21 -47°; hydrogen bond O15-H···N16 2.04 Å | 0.008
3: H23-N1-C2-C3 -76°; N1-C2-C3-C4 63°; N12-C13-C14-O15 -180°; C13-C14-O15-H38 -3°; C18-C19-C20-F21 -45°; hydrogen bond O15-H···N16 2.04 Å | 0.017
4: H23-N1-C2-C3 169°; N1-C2-C3-C4 63°; N12-C13-C14-O15 12°; C13-C14-O15-H38 -16°; C18-C19-C20-F21 -45°; hydrogen bond O15-H···N12 2.07 Å | 0.069
5: H23-N1-C2-C3 44°; N1-C2-C3-C4 -162°; N12-C13-C14-O15 16°; C13-C14-O15-H38 -20°; C18-C19-C20-F21 -55°; hydrogen bond O15-H···N12 2.09 Å | 0.116

NC[C@@H]1[C@H]2SCC[C@H]2CSc2nc(CO)nnc2[C@@H]1C(F)F:

1: H23-N1-C2-C3 -160°; N1-C2-C3-C4 50°; N12-C13-C14-O15 178°; C13-C14-O15-H38 3°; C18-C19-C20-F21 62°; hydrogen bond N1-H···N17 2.25 Å; hydrogen bond O15-H···N16 2.03 Å | 0.000
2: H23-N1-C2-C3 80°; N1-C2-C3-C4 51°; N12-C13-C14-O15 -11°; C13-C14-O15-H38 15°; C18-C19-C20-F21 62°; hydrogen bond N1-H···N17 2.25 Å; hydrogen bond O15-H···N12 2.07 Å | 0.022
3: H23-N1-C2-C3 178°; N1-C2-C3-C4 -135°; N12-C13-C14-O15 15°; C13-C14-O15-H38 -21°; C18-C19-C20-F21 61°; hydrogen bond O15-H···N12 2.09 Å | 0.176
4: H23-N1-C2-C3 -160°; N1-C2-C3-C4 50°; N12-C13-C14-O15 73°; C13-C14-O15-H38 -171°; C18-C19-C20-F21 63°; hydrogen bond N1-H···N17 2.24 Å | 0.187
5: H23-N1-C2-C3 -155°; N1-C2-C3-C4 -150°; N12-C13-C14-O15 5°; C13-C14-O15-H38 -9°; C18-C19-C20-F21 -53°; hydrogen bond O15-H···N12 2.05 Å | 0.298

NC[C@@H]1C[C@@](Br)(C[C@@H](S)Cc2nnsn2)CN1:

1: H18-N1-C2-C3 -67°; N1-C2-C3-C4 69°; C4-C5-C7-C8 -58°; C5-C7-C8-S9 101°; C7-C8-S9-H28 -171°; hydrogen bond N17-H···N1 2.28 Å | 0.000
2: H18-N1-C2-C3 -67°; N1-C2-C3-C4 69°; C4-C5-C7-C8 -58°; C5-C7-C8-S9 96°; C7-C8-S9-H28 63°; hydrogen bond N17-H···N1 2.30 Å | 0.009
3: H18-N1-C2-C3 -66°; N1-C2-C3-C4 69°; C4-C5-C7-C8 -70°; C5-C7-C8-S9 66°; C7-C8-S9-H28 163°; hydrogen bond N17-H···N1 2.29 Å | 0.052
4: H18-N1-C2-C3 73°; N1-C2-C3-C4 64°; C4-C5-C7-C8 -178°; C5-C7-C8-S9 159°; C7-C8-S9-H28 64° | 0.098
5: H18-N1-C2-C3 60°; N1-C2-C3-C4 -67°; C4-C5-C7-C8 -179°; C5-C7-C8-S9 164°; C7-C8-S9-H28 -64° | 0.109

NC[C@@H]1C[C@](Br)(C[C@@H](S)Cc2nnsn2)CN1:

1: H18-N1-C2-C3 -176°; N1-C2-C3-C4 65°; C4-C5-C7-C8 41°; C5-C7-C8-S9 70°; C7-C8-S9-H28 165° | 0.000
2: H18-N1-C2-C3 -176°; N1-C2-C3-C4 65°; C4-C5-C7-C8 -165°; C5-C7-C8-S9 160°; C7-C8-S9-H28 -178° | 0.007
3: H18-N1-C2-C3 -69°; N1-C2-C3-C4 -58°; C4-C5-C7-C8 -158°; C5-C7-C8-S9 167°; C7-C8-S9-H28 67° | 0.030
4: H18-N1-C2-C3 -62°; N1-C2-C3-C4 -178°; C4-C5-C7-C8 -167°; C5-C7-C8-S9 161°; C7-C8-S9-H28 62° | 0.031
5: H18-N1-C2-C3 -147°; N1-C2-C3-C4 66°; C4-C5-C7-C8 -48°; C5-C7-C8-S9 112°; C7-C8-S9-H28 -171° | 0.057